Geometry, calculated (gas phase, Å, at the energy minimum)

19
C9H7FN2
C -0.661 1.165 -1.819
N 1.166 0.855 2.056
H -1.066 2.100 -2.173
H 1.983 0.753 2.645
C -0.161 -1.167 -2.250
C 0.941 -0.347 1.258
H 1.651 -1.157 1.368
H -0.183 -2.005 -2.930
H 0.313 -0.710 3.351
H -0.101 1.892 0.121
C -0.668 0.057 -2.646
F -1.181 0.174 -3.881
N -2.334 0.736 2.295
C -0.126 1.040 -0.543
C 0.370 -1.276 -0.971
H 0.774 -2.225 -0.642
C -1.236 0.383 2.380
C 0.390 -0.180 -0.110
C 0.126 -0.087 2.489
SMILES: N#C[C@@H]1N[C@@H]1c1ccc(F)cc1

25
C9H12N4
C -0.203 -2.425 1.342
H 0.650 -1.005 2.719
N 1.600 2.045 -0.804
H -0.061 0.668 1.281
H -2.102 -2.220 0.304
H 1.784 -2.240 2.156
H -1.598 2.483 -2.902
N -1.543 0.294 -1.019
H -0.199 -1.279 -1.020
C 0.571 1.238 -0.632
C 0.387 0.165 0.399
N 1.471 -0.701 0.780
C 0.975 -1.584 1.840
H 2.234 3.651 -1.935
H 2.267 -0.163 1.101
C -1.341 -1.578 0.749
C -0.626 1.328 -1.352
C -0.716 2.333 -2.292
H 0.161 -3.109 0.575
H -1.818 -0.984 1.534
H -0.577 -3.030 2.168
H -2.332 0.633 -0.482
C -0.706 -0.665 -0.269
N 0.317 3.169 -2.487
C 1.407 2.978 -1.754
SMILES: c1ncc2c(n1)[C@@H]1NCCC[C@H]1N2